# Reaction energies (calculated, gas phase, 298.15 K, machine-learned potential, ±2 kJ/mol)

reaction: type; ΔH (kJ/mol)
- CSC(CCO)SC=CF -> C=CC(SC)SC=CF + water, O: reverse of the addition of water to the C=C bond; 43
- C=CC(SC)SCCF -> C=CC(SC)SC=CF + hydrogen, [H][H]: reverse of the hydrogenation of the C=C bond; 125
- C=CC(SC)SC(Br)C(F)Br -> C=CC(SC)SC=CF + bromine, BrBr: reverse of the addition of bromine to the C=C bond; 106
- CCC(SC)SC=CF -> C=CC(SC)SC=CF + hydrogen, [H][H]: reverse of the hydrogenation of the C=C bond; 132